Computed bond dissociation enthalpy by substituent (gas phase, 298.15 K, ±0.7 kcal/mol)

substituent: molecule, product, bond dissociation enthalpy (kcal/mol)
- phenoxy: NC(C(=O)NCOc1ccccc1)c1cccs1, NC(C(=O)[N]COc1ccccc1)c1cccs1 + [H], 110.0
- tert-butyl: CC(C)(C)CNC(=O)C(N)c1cccs1, CC(C)(C)C[N]C(=O)C(N)c1cccs1 + [H], 109.2
- dimethylamino: CN(C)CNC(=O)C(N)c1cccs1, CN(C)C[N]C(=O)C(N)c1cccs1 + [H], 108.5
- chloro: NC(C(=O)NCCl)c1cccs1, NC(C(=O)[N]CCl)c1cccs1 + [H], 111.9
- isopropenyl: C=C(C)CNC(=O)C(N)c1cccs1, C=C(C)C[N]C(=O)C(N)c1cccs1 + [H], 110.3
- H: CNC(=O)C(N)c1cccs1, C[N]C(=O)C(N)c1cccs1 + [H], 108.3